**Effects of one substituent (computed, isolated molecules, 298.15 K, machine-learned potential, ±2 kJ/mol)**

Bond dissociation enthalpy:

substituent: molecule, product, bond dissociation enthalpy (kJ/mol)
difluoromethyl: CP(C)C(CO)CC(F)F, [CH2]C(CC(F)F)P(C)C + [OH], 381.3
2-thienyl: CP(C)C(CO)Cc1cccs1, [CH2]C(Cc1cccs1)P(C)C + [OH], 385.8
silyl: CP(C)C(CO)C[SiH3], [CH2]C(C[SiH3])P(C)C + [OH], 387.1
trimethylsilyl: CP(C)C(CO)C[Si](C)(C)C, [CH2]C(C[Si](C)(C)C)P(C)C + [OH], 387.2
H: CC(CO)P(C)C, [CH2]C(C)P(C)C + [OH], 388.8
4-methylphenyl: Cc1ccc(CC(CO)P(C)C)cc1, [CH2]C(Cc1ccc(C)cc1)P(C)C + [OH], 390.9

substituent: molecule, product, bond dissociation enthalpy (kJ/mol)
ethyl: CCCNC(=O)C(N)C(=O)OC, CCCNC(=O)[C](N)C(=O)OC + [H], 294.5
bromo: COC(=O)C(N)C(=O)NCBr, COC(=O)[C](N)C(=O)NCBr + [H], 295.5
nitro: COC(=O)C(N)C(=O)NC[N+](=O)[O-], COC(=O)[C](N)C(=O)NC[N+](=O)[O-] + [H], 295.6
chloro: COC(=O)C(N)C(=O)NCCl, COC(=O)[C](N)C(=O)NCCl + [H], 295.9
fluoro: COC(=O)C(N)C(=O)NCF, COC(=O)[C](N)C(=O)NCF + [H], 296.6
cyano: COC(=O)C(N)C(=O)NCC#N, COC(=O)[C](N)C(=O)NCC#N + [H], 296.8
mercapto: COC(=O)C(N)C(=O)NCS, COC(=O)[C](N)C(=O)NCS + [H], 297.0
amino: COC(=O)C(N)C(=O)NCN, COC(=O)[C](N)C(=O)NCN + [H], 297.2
H: CNC(=O)C(N)C(=O)OC, CNC(=O)[C](N)C(=O)OC + [H], 297.2
isopropyl: COC(=O)C(N)C(=O)NCC(C)C, COC(=O)[C](N)C(=O)NCC(C)C + [H], 297.4
trifluoromethyl: COC(=O)C(N)C(=O)NCC(F)(F)F, COC(=O)[C](N)C(=O)NCC(F)(F)F + [H], 297.5
carbamoyl: COC(=O)C(N)C(=O)NCC(N)=O, COC(=O)[C](N)C(=O)NCC(N)=O + [H], 297.6
methyl: CCNC(=O)C(N)C(=O)OC, CCNC(=O)[C](N)C(=O)OC + [H], 297.7
silyl: COC(=O)C(N)C(=O)NC[SiH3], COC(=O)[C](N)C(=O)NC[SiH3] + [H], 297.8
4-fluorophenyl: COC(=O)C(N)C(=O)NCc1ccc(F)cc1, COC(=O)[C](N)C(=O)NCc1ccc(F)cc1 + [H], 297.9
tert-butyl: COC(=O)C(N)C(=O)NCC(C)(C)C, COC(=O)[C](N)C(=O)NCC(C)(C)C + [H], 298.0
ethynyl: C#CCNC(=O)C(N)C(=O)OC, C#CCNC(=O)[C](N)C(=O)OC + [H], 298.0
acetamido: COC(=O)C(N)C(=O)NCNC(C)=O, COC(=O)[C](N)C(=O)NCNC(C)=O + [H], 298.4
phenoxy: COC(=O)C(N)C(=O)NCOc1ccccc1, COC(=O)[C](N)C(=O)NCOc1ccccc1 + [H], 298.5
vinyl: C=CCNC(=O)C(N)C(=O)OC, C=CCNC(=O)[C](N)C(=O)OC + [H], 298.6
phenyl: COC(=O)C(N)C(=O)NCc1ccccc1, COC(=O)[C](N)C(=O)NCc1ccccc1 + [H], 298.7
methoxy: COCNC(=O)C(N)C(=O)OC, COCNC(=O)[C](N)C(=O)OC + [H], 298.9
aminomethyl: COC(=O)C(N)C(=O)NCCN, COC(=O)[C](N)C(=O)NCCN + [H], 298.9
methylthio: COC(=O)C(N)C(=O)NCSC, COC(=O)[C](N)C(=O)NCSC + [H], 299.6
methoxycarbonyl: COC(=O)CNC(=O)C(N)C(=O)OC, COC(=O)CNC(=O)[C](N)C(=O)OC + [H], 300.1
cyclopropyl: COC(=O)C(N)C(=O)NCC1CC1, COC(=O)[C](N)C(=O)NCC1CC1 + [H], 300.7
formyl: COC(=O)C(N)C(=O)NCC=O, COC(=O)[C](N)C(=O)NCC=O + [H], 302.3
carboxy: COC(=O)C(N)C(=O)NCC(=O)O, COC(=O)[C](N)C(=O)NCC(=O)O + [H], 302.4
acetyl: COC(=O)C(N)C(=O)NCC(C)=O, COC(=O)[C](N)C(=O)NCC(C)=O + [H], 302.5
dimethylamino: COC(=O)C(N)C(=O)NCN(C)C, COC(=O)[C](N)C(=O)NCN(C)C + [H], 302.9
benzyl: COC(=O)C(N)C(=O)NCCc1ccccc1, COC(=O)[C](N)C(=O)NCCc1ccccc1 + [H], 303.9
hydroxy: COC(=O)C(N)C(=O)NCO, COC(=O)[C](N)C(=O)NCO + [H], 304.0
acetoxy: COC(=O)C(N)C(=O)NCOC(C)=O, COC(=O)[C](N)C(=O)NCOC(C)=O + [H], 304.8
hydroxymethyl: COC(=O)C(N)C(=O)NCCO, COC(=O)[C](N)C(=O)NCCO + [H], 305.9
methylsulfonyl: COC(=O)C(N)C(=O)NCS(C)(=O)=O, COC(=O)[C](N)C(=O)NCS(C)(=O)=O + [H], 341.5

Deprotonation enthalpy:

substituent: molecule, product, deprotonation enthalpy (kJ/mol)
nitro: NCCC(=O)C[N+](=O)[O-], NCCC(=O)[CH-][N+](=O)[O-], 1376.2
carboxy: NCCC(=O)CC(=O)O, NCCC(=O)[CH-]C(=O)O, 1380.2
cyano: N#CCC(=O)CCN, N#C[CH-]C(=O)CCN, 1399.3
formyl: NCCC(=O)CC=O, NCCC(=O)[CH-]C=O, 1403.7
carbamoyl: NCCC(=O)CC(N)=O, NCCC(=O)[CH-]C(N)=O, 1415.8
acetyl: CC(=O)CC(=O)CCN, CC(=O)[CH-]C(=O)CCN, 1417.8
methylsulfonyl: CS(=O)(=O)CC(=O)CCN, CS(=O)(=O)[CH-]C(=O)CCN, 1421.3
methoxycarbonyl: COC(=O)CC(=O)CCN, COC(=O)[CH-]C(=O)CCN, 1423.1
dimethylphosphoryl: CP(C)(=O)CC(=O)CCN, CP(C)(=O)[CH-]C(=O)CCN, 1441.4
trifluoromethyl: NCCC(=O)CC(F)(F)F, NCCC(=O)[CH-]C(F)(F)F, 1448.7
ethynyl: C#CCC(=O)CCN, C#C[CH-]C(=O)CCN, 1450.2
vinyl: C=CCC(=O)CCN, C=C[CH-]C(=O)CCN, 1460.1
acetamido: CC(=O)NCC(=O)CCN, CC(=O)N[CH-]C(=O)CCN, 1462.7
phenyl: NCCC(=O)Cc1ccccc1, NCCC(=O)[CH-]c1ccccc1, 1465.0
mercapto: NCCC(=O)CS, NCCC(=O)[CH-]S, 1478.0
methylthio: CSCC(=O)CCN, CS[CH-]C(=O)CCN, 1478.7
bromo: NCCC(=O)CBr, NCCC(=O)[CH-]Br, 1480.5
chloro: NCCC(=O)CCl, NCCC(=O)[CH-]Cl, 1482.8
hydroxymethyl: NCCC(=O)CCO, NCCC(=O)[CH-]CO, 1483.7
benzyl: NCCC(=O)CCc1ccccc1, NCCC(=O)[CH-]Cc1ccccc1, 1491.4
hydroxy: NCCC(=O)CO, NCCC(=O)[CH-]O, 1498.5
propargyl: C#CCCC(=O)CCN, C#CC[CH-]C(=O)CCN, 1499.7
acetoxy: CC(=O)OCC(=O)CCN, CC(=O)O[CH-]C(=O)CCN, 1504.7
tert-butyl: CC(C)(C)CC(=O)CCN, CC(C)(C)[CH-]C(=O)CCN, 1506.1
dimethylamino: CN(C)CC(=O)CCN, CN(C)[CH-]C(=O)CCN, 1508.0
amino: NCCC(=O)CN, N[CH-]C(=O)CCN, 1508.6
fluoro: NCCC(=O)CF, NCCC(=O)[CH-]F, 1509.7
cyclopropyl: NCCC(=O)CC1CC1, NCCC(=O)[CH-]C1CC1, 1513.2
isopropyl: CC(C)CC(=O)CCN, CC(C)[CH-]C(=O)CCN, 1514.2
methoxy: COCC(=O)CCN, CO[CH-]C(=O)CCN, 1515.9
aminomethyl: NCCC(=O)CCN, NC[CH-]C(=O)CCN, 1516.0
ethyl: CCCC(=O)CCN, CC[CH-]C(=O)CCN, 1518.2
methyl: CCC(=O)CCN, C[CH-]C(=O)CCN, 1524.6
H: CC(=O)CCN, [CH2-]C(=O)CCN, 1525.2